Calculated forces (±0.009 eV/Å), one bond to hydrogen stretched or pressed. Atoms in the order of the SMILES, hydrogens last

molecule,bond,relaxed length (Å),length (Å),"force on H, away from its neighbour (eV/Å)",energy above the relaxed shape (eV)
C[N+](C)([O-])CCc1cccs1,C1–H13,1.089,1.003,3.701,0.148
C[S@](=O)[C@H](Cl)CF,C4–H11,1.090,1.199,-2.606,0.157
OCC[C@H]1CC[C@H](c2ccncc2)C1,C3–H18,1.092,1.004,3.666,0.147
CC(=O)O[C@H]1CC[C@H](N(C)C)C1,C10–H22,1.086,0.955,6.515,0.375
C[Si](C)(C)/C=C\F,C6–H18,1.081,1.404,-4.759,1.040
O=[N+]([O-])/C=C/Cc1ccccc1,C8–H17,1.083,0.995,3.864,0.154